Computed conformers (gas phase, atoms numbered as in the SMILES, hydrogens last, ±0.1 kcal/mol):

C[C@@H]1[C@H](C=O)[C@@](C)(C(F)F)[C@@H](S)C[C@@]1(F)CCO:

conformer: shape | energy above the lowest (kcal/mol)
1: C2-C3-C4-O5 102°; C3-C6-C8-F9 -169°; C6-C11-S12-H30 69°; C13-C14-C16-C17 -56°; C14-C16-C17-O18 -71°; C1 on C2 equatorial; C4 on C3 axial; C7 on C6 equatorial; C8 on C6 axial; S12 on C11 equatorial; F15 on C14 axial; C16 on C14 equatorial | 0.00
2: C2-C3-C4-O5 95°; C3-C6-C8-F9 -54°; C6-C11-S12-H30 68°; C13-C14-C16-C17 -134°; C14-C16-C17-O18 84°; C1 on C2 equatorial; C4 on C3 axial; C7 on C6 equatorial; C8 on C6 axial; S12 on C11 equatorial; F15 on C14 axial; C16 on C14 equatorial | 3.18
3: C2-C3-C4-O5 13°; C3-C6-C8-F9 -55°; C6-C11-S12-H30 79°; C13-C14-C16-C17 -164°; C14-C16-C17-O18 180° | 3.47
4: C2-C3-C4-O5 -131°; C3-C6-C8-F9 40°; C6-C11-S12-H30 -68°; C13-C14-C16-C17 -160°; C14-C16-C17-O18 -174°; C1 on C2 axial; C4 on C3 equatorial; C7 on C6 axial; C8 on C6 equatorial; S12 on C11 axial; F15 on C14 equatorial; C16 on C14 axial | 3.75
5: C2-C3-C4-O5 111°; C3-C6-C8-F9 -67°; C6-C11-S12-H30 -85°; C13-C14-C16-C17 -54°; C14-C16-C17-O18 -178° | 4.23

C[C@@H]1[C@@H](C=O)[C@@]1(N(C)c1ccoc1)P(C)C:

1: C2-C3-C4-O5 -162°; C3-C6-N7-C8 -141°; C6-N7-C9-C10 -24°; C3-C6-P14-C15 146° | 0.00
2: C2-C3-C4-O5 -151°; C3-C6-N7-C8 66°; C6-N7-C9-C10 20°; C3-C6-P14-C15 -177° | 0.75
3: C2-C3-C4-O5 -163°; C3-C6-N7-C8 -143°; C6-N7-C9-C10 162°; C3-C6-P14-C15 143° | 0.96
4: C2-C3-C4-O5 -150°; C3-C6-N7-C8 71°; C6-N7-C9-C10 -165°; C3-C6-P14-C15 -172° | 1.83

C[C@@H]1[C@@H](C=O)[C@]1(N(C)c1ccoc1)P(C)C:

1: C2-C3-C4-O5 -150°; C3-C6-N7-C8 -74°; C6-N7-C9-C10 166°; C3-C6-P14-C15 73° | 0.00
2: C2-C3-C4-O5 -140°; C3-C6-N7-C8 133°; C6-N7-C9-C10 22°; C3-C6-P14-C15 -148° | 0.09
3: C2-C3-C4-O5 -140°; C3-C6-N7-C8 117°; C6-N7-C9-C10 -2°; C3-C6-P14-C15 -158° | 0.47
4: C2-C3-C4-O5 19°; C3-C6-N7-C8 -57°; C6-N7-C9-C10 9°; C3-C6-P14-C15 -163° | 0.86
5: C2-C3-C4-O5 -138°; C3-C6-N7-C8 110°; C6-N7-C9-C10 172°; C3-C6-P14-C15 -154° | 1.05